**Computed conformers (gas phase, atoms numbered as in the SMILES, hydrogens last, ±0.1 kcal/mol)**

O=C(O)/C=C\C=N/C1CC1

conformer	shape	energy above the lowest (kcal/mol)
1	O1-C2-O3-H11 0°; O1-C2-C4-C5 -2°; C4-C5-C6-N7 175°; C6-N7-C8-C9 -147°	0.00
2	O1-C2-O3-H11 0°; O1-C2-C4-C5 -178°; C4-C5-C6-N7 -175°; C6-N7-C8-C9 148°	1.10
3	O1-C2-O3-H11 0°; O1-C2-C4-C5 6°; C4-C5-C6-N7 64°; C6-N7-C8-C9 153°	3.24

O=C(O)/C=C\C=N\C1CC1

conformer	shape	energy above the lowest (kcal/mol)
1	O1-C2-O3-H11 0°; O1-C2-C4-C5 1°; C4-C5-C6-N7 -180°; C6-N7-C8-C9 -147°	0.00
2	O1-C2-O3-H11 180°; O1-C2-C4-C5 180°; C4-C5-C6-N7 1°; C6-N7-C8-C9 -146°; hydrogen bond O3-H···N7 1.66 Å	1.66
3	O1-C2-O3-H11 0°; O1-C2-C4-C5 0°; C4-C5-C6-N7 -180°; C6-N7-C8-C9 35°	2.99

O=C(O)/C=C\C=N/CC(=O)O

conformer	shape	energy above the lowest (kcal/mol)
1	O1-C2-O3-H12 0°; O1-C2-C4-C5 3°; C4-C5-C6-N7 -180°; C6-N7-C8-C9 180°; N7-C8-C9-O10 -179°; hydrogen bond O11-H···N7 1.92 Å	0.00
2	O1-C2-O3-H12 0°; O1-C2-C4-C5 179°; C4-C5-C6-N7 -180°; C6-N7-C8-C9 179°; N7-C8-C9-O10 -180°; hydrogen bond O11-H···N7 1.92 Å	1.38
3	O1-C2-O3-H12 0°; O1-C2-C4-C5 -6°; C4-C5-C6-N7 173°; C6-N7-C8-C9 80°; N7-C8-C9-O10 -31°	2.08

O=C(O)/C=C\C=N\CC(=O)O

conformer	shape	energy above the lowest (kcal/mol)
1	O1-C2-O3-H12 0°; O1-C2-C4-C5 -1°; C4-C5-C6-N7 -180°; C6-N7-C8-C9 143°; N7-C8-C9-O10 -168°; hydrogen bond O11-H···N7 1.97 Å	0.00
2	O1-C2-O3-H12 0°; O1-C2-C4-C5 2°; C4-C5-C6-N7 -180°; C6-N7-C8-C9 108°; N7-C8-C9-O10 -24°	1.08
3	O1-C2-O3-H12 0°; O1-C2-C4-C5 2°; C4-C5-C6-N7 -179°; C6-N7-C8-C9 119°; N7-C8-C9-O10 138°	1.43
4	O1-C2-O3-H12 0°; O1-C2-C4-C5 -179°; C4-C5-C6-N7 -179°; C6-N7-C8-C9 107°; N7-C8-C9-O10 -25°	2.61
5	O1-C2-O3-H12 1°; O1-C2-C4-C5 -177°; C4-C5-C6-N7 179°; C6-N7-C8-C9 92°; N7-C8-C9-O10 -29°	2.67

O=C(O)/C=C/C=N/CO

conformer	shape	energy above the lowest (kcal/mol)
1	O1-C2-O3-H10 0°; O1-C2-C4-C5 0°; C4-C5-C6-N7 -179°; C6-N7-C8-O9 0°; N7-C8-O9-H16 -180°	0.00
2	O1-C2-O3-H10 0°; O1-C2-C4-C5 -180°; C4-C5-C6-N7 180°; C6-N7-C8-O9 0°; N7-C8-O9-H16 179°	0.11
3	O1-C2-O3-H10 0°; O1-C2-C4-C5 1°; C4-C5-C6-N7 180°; C6-N7-C8-O9 -129°; N7-C8-O9-H16 -49°	0.28
4	O1-C2-O3-H10 0°; O1-C2-C4-C5 -179°; C4-C5-C6-N7 -179°; C6-N7-C8-O9 130°; N7-C8-O9-H16 48°	0.41
5	O1-C2-O3-H10 0°; O1-C2-C4-C5 -179°; C4-C5-C6-N7 -180°; C6-N7-C8-O9 -180°; N7-C8-O9-H16 0°	1.76

O=C(O)/C=C\C=N\CO

conformer	shape	energy above the lowest (kcal/mol)
1	O1-C2-O3-H10 0°; O1-C2-C4-C5 3°; C4-C5-C6-N7 -178°; C6-N7-C8-O9 132°; N7-C8-O9-H16 48°	0.00
2	O1-C2-O3-H10 0°; O1-C2-C4-C5 1°; C4-C5-C6-N7 -180°; C6-N7-C8-O9 -180°; N7-C8-O9-H16 -1°	1.15
3	O1-C2-O3-H10 0°; O1-C2-C4-C5 -180°; C4-C5-C6-N7 -179°; C6-N7-C8-O9 131°; N7-C8-O9-H16 48°	1.45
4	O1-C2-O3-H10 179°; O1-C2-C4-C5 -176°; C4-C5-C6-N7 -4°; C6-N7-C8-O9 116°; N7-C8-O9-H16 63°; hydrogen bond O3-H···N7 1.66 Å	2.23